Heats of reaction (calculated, gas phase, 298.15 K, ±3 kJ/mol)

reaction                                                                                                    type                                             ΔH (kJ/mol)
CSN1CCC(C(C)(C)C)CC1=O + methane (C) -> ethane (CC) + CSN1CCC(C(C)C)CC1=O                                   exchange of groups with methane                  17.0
CSN1CCC(C(C)(C)C)CC1=O + chlorine (ClCl) -> CC(C)(C)C1CCN(SCCl)C(=O)C1 + hydrogen chloride (Cl)             chlorination of a saturated carbon               -118.1
CSN1CCC(C(C)C)CC1=O + methane (C) -> propane (CCC) + CSN1CCC(C)CC1=O                                        exchange of groups with methane                  12.5
CSN1CCC(C(C)C)CC1=O + chlorine (ClCl) -> CSN1CCC(C(C)CCl)CC1=O + hydrogen chloride (Cl)                     chlorination of a saturated carbon               -119.1
CSN1CCC(C(F)(F)F)CC1=O + chlorine (ClCl) -> O=C1CC(C(F)(F)F)CCN1SCCl + hydrogen chloride (Cl)               chlorination of a saturated carbon               -117.3
CSN1CCC(C(F)(F)F)CC1=O + methane (C) -> CSN1CCC(C)CC1=O + fluoroform (FC(F)F)                               exchange of groups with methane                  33.1
CSN1CCC(C)CC1=O + chlorine (ClCl) -> CSN1CC(Cl)C(C)CC1=O + hydrogen chloride (Cl)                           chlorination of a saturated carbon               -125.5
CSN1CCC(C)CC1=O + chlorine (ClCl) -> CSN1CCC(CCl)CC1=O + hydrogen chloride (Cl)                             chlorination of a saturated carbon               -118.2
CSN1CCC(C=O)CC1=O + chlorine (ClCl) -> CSN1C(=O)CC(C=O)CC1Cl + hydrogen chloride (Cl)                       chlorination of a saturated carbon               -138.0
CSN1CCC(C=O)CC1=O + methane (C) -> formaldehyde (C=O) + CSN1CCC(C)CC1=O                                     exchange of groups with methane                  36.6
CSN1CCC(CN)CC1=O + methane (C) -> methylamine (CN) + CSN1CCC(C)CC1=O                                        exchange of groups with methane                  17.9
CSN1CCC(CN)CC1=O + chlorine (ClCl) -> CSN1CC(Cl)C(CN)CC1=O + hydrogen chloride (Cl)                         chlorination of a saturated carbon               -130.5
CSN1CCC(CO)CC1=O + methane (C) -> methanol (CO) + CSN1CCC(C)CC1=O                                           exchange of groups with methane                  22.9
CSN1CCC(CO)CC1=O -> C=C1CCN(SC)C(=O)C1 + water (O)                                                          loss of water                                    31.2
CSN1CCC(Cc2ccccc2)CC1=O + chlorine (ClCl) -> CSN1CCC(Cc2ccccc2Cl)CC1=O + hydrogen chloride (Cl)             chlorination of the aromatic ring                -125.8
CSN1CCC(Cc2ccccc2)CC1=O + nitric acid (O[N+](=O)[O-]) -> CSN1CCC(Cc2cccc([N+](=O)[O-])c2)CC1=O + water (O)  nitration of the aromatic ring with nitric acid  -127.2